**Tautomers (calculated, gas phase, 298.15 K, ±1.7 kJ/mol)**

tautomer A: tautomer B, ΔH (A to B) (kJ/mol), ΔG (A to B) (kJ/mol), B at equilibrium (%)
- CC(=O)C1(O)SCC1O: C=C(O)C1(O)SCC1O, 59.5, 59.5, <1